Enthalpies of homolysis of COC1(C)CSCN1, calculated (gas phase, 298.15 K, ±1.9 kJ/mol):

{"bond": "C-H", "radicals_formed": "[CH2]C1(OC)CSCN1 + [H]", "enthalpy_of_homolysis_kj_per_mol": 430.1}
{"bond": "N-H", "radicals_formed": "COC1(C)CSC[N]1 + [H]", "enthalpy_of_homolysis_kj_per_mol": 404.6}
{"bond": "C-H", "radicals_formed": "[CH2]OC1(C)CSCN1 + [H]", "enthalpy_of_homolysis_kj_per_mol": 401.3}
{"bond": "C-H", "radicals_formed": "COC1(C)[CH]SCN1 + [H]", "enthalpy_of_homolysis_kj_per_mol": 383.6}
{"bond": "C-H", "radicals_formed": "COC1(C)CS[CH]N1 + [H]", "enthalpy_of_homolysis_kj_per_mol": 383.4}
{"bond": "C-C", "radicals_formed": "CO[C]1CSCN1 + [CH3]", "enthalpy_of_homolysis_kj_per_mol": 367.9}
{"bond": "C-O", "radicals_formed": "C[O] + C[C]1CSCN1", "enthalpy_of_homolysis_kj_per_mol": 356.8}
{"bond": "C-O", "radicals_formed": "[CH3] + CC1([O])CSCN1", "enthalpy_of_homolysis_kj_per_mol": 354.1}